Bond lengths and angles, calculated (isolated molecules, atoms numbered as in the SMILES, hydrogens last)

**O=C(O)/C=C\[C@H](O)c1ccc([N+](=O)[O-])cc1**

bond,length (Å)
O1=C2,1.212
C2-O3,1.342
C2-C4,1.473
C4=C5,1.338
C5-C6,1.518
C6-O7,1.411
C6-C8,1.508
C8:C9,1.396
C9:C10,1.386
C10:C11,1.387
C11-N12,1.468
N12=O13,1.223
N12-O14,1.222
C11:C15,1.384
C15:C16,1.390
C16:C8,1.391

angle,value (degrees)
O1-C2-O3,122.2
O1-C2-C4,126.1
O3-C2-C4,111.8
C2-C4-C5,123.1
C4-C5-C6,125.3
C5-C6-O7,111.1
C5-C6-C8,110.7
O7-C6-C8,109.3
C6-C8-C9,118.9
C6-C8-C16,121.4
C9-C8-C16,119.7
C8-C9-C10,120.8
C9-C10-C11,118.2
C10-C11-N12,118.8

**O=C[C@H](CCl)CC(=O)O**

bond,length (Å)
O1=C2,1.204
C2-C3,1.513
C3-C4,1.519
C4-Cl5,1.790
C3-C6,1.516
C6-C7,1.501
C7=O8,1.205
C7-O9,1.344

angle,value (degrees)
O1-C2-C3,124.3
C2-C3-C4,110.2
C2-C3-C6,111.4
C4-C3-C6,114.3
C3-C4-Cl5,111.2
C3-C6-C7,112.4
C6-C7-O8,125.8
C6-C7-O9,111.5
O8-C7-O9,122.7

**C=Cc1ncccc1N(C)C**

bond,length (Å)
C1=C2,1.336
C2-C3,1.471
C3:N4,1.338
N4:C5,1.332
C5:C6,1.387
C6:C7,1.388
C7:C8,1.393
C8-N9,1.415
N9-C10,1.449
N9-C11,1.459
C8:C3,1.413

angle,value (degrees)
C1-C2-C3,123.5
C2-C3-N4,117.2
C2-C3-C8,120.5
N4-C3-C8,122.3
C3-N4-C5,118.8
N4-C5-C6,123.1
C5-C6-C7,118.5
C6-C7-C8,119.4
C7-C8-N9,122.9
C7-C8-C3,117.8
N9-C8-C3,119.3
C8-N9-C10,115.4
C8-N9-C11,113.4
C10-N9-C11,110.5